A distorted molecule, computed positions (Å) and forces (eV/Å, ±0.009). Atoms in the order of the SMILES, hydrogens last

CC#C/C=C(/O)CCc1ccccc1

Energy above the relaxed shape: 8.085 eV

{"atoms": ["C", "C", "C", "C", "C", "O", "C", "C", "C", "C", "C", "C", "C", "C", "H", "H", "H", "H", "H", "H", "H", "H", "H", "H", "H", "H", "H", "H"],
 "positions": [[2.523, -1.385, -2.319], [1.916, -1.472, -0.96], [1.357, -1.53, 0.103], [0.875, -1.783, 1.436], [-0.602, -1.756, 1.587], [-0.897, -1.55, 2.884], [-1.592, -1.673, 0.571], [-2.223, -0.148, 0.368], [-1.181, 0.998, 0.309], [-0.762, 1.637, 1.132], [0.309, 2.623, 0.724], [0.639, 2.908, -0.559], [0.003, 2.041, -1.524], [-0.849, 1.082, -1.161], [2.932, -0.302, -2.495], [1.81, -1.207, -2.998], [3.217, -2.129, -2.577], [1.533, -1.703, 2.307], [-0.33, -1.653, 3.431], [-2.227, -2.33, 0.71], [-1.074, -1.809, -0.442], [-2.755, -0.017, 1.548], [-2.955, -0.377, -0.281], [-1.052, 1.599, 2.274], [0.57, 3.24, 1.572], [1.332, 3.691, -0.773], [0.395, 2.226, -2.432], [-1.23, 0.49, -2.036]],
 "forces": [[1.3, 3.641, 3.004], [0.988, 0.052, -2.084], [0.239, -1.121, 1.884], [-4.531, 0.786, -1.894], [8.487, 0.7, 2.154], [-14.103, 1.752, -9.753], [6.021, 7.797, -4.193], [1.681, -1.104, 8.972], [-10.976, -15.961, -20.244], [10.012, 13.923, 17.091], [-1.714, 0.38, 2.225], [-1.233, -1.671, 1.249], [1.265, 1.454, 2.324], [0.122, 0.299, 0.232], [0.401, -1.859, 0.957], [-3.152, -0.692, -2.713], [0.765, -0.837, -0.239], [-0.363, -0.076, -0.399], [11.53, -2.081, 9.923], [-6.708, -5.834, 1.032], [-0.5, -0.359, 1.484], [0.953, -0.194, -3.367], [-2.382, 0.554, -2.727], [0.613, -0.009, -2.469], [0.714, 0.197, -0.185], [0.232, 0.195, -0.409], [0.447, -0.004, -3.538], [-0.11, 0.068, 1.683]]}